Computed vibrations (gas phase, harmonic)

C=Cc1cccc([C@@H]2CO2)c1, C10H10O

Vibrational wavenumbers, cm⁻¹: 46, 65, 129, 139, 211, 259, 342, 403, 426, 456, 546, 564, 589, 684, 716, 725, 813, 859, 867, 916, 924, 930, 944, 991, 1014, 1016, 1019, 1073, 1103, 1111, 1152, 1173, 1182, 1187, 1257, 1282, 1300, 1336, 1348, 1430, 1460, 1482, 1517, 1532, 1632, 1658, 1682, 3107, 3137, 3153, 3161, 3175, 3180, 3195, 3202, 3206, 3247
Zero-point energy: 450 kJ/mol
Entropy at 298.15 K (vibrations below 60 cm^-1 counted as 60): 408.5 J/(mol K)
Rotational constants (GHz): 1.669, 0.860, 0.591

C[C@@H]1CC[C@H](C)[C@@H]1OC(=O)c1ccccc1, C14H18O2

Vibrational wavenumbers, cm⁻¹: 27, 36, 68, 69, 75, 117, 161, 185, 222, 241, 272, 291, 295, 352, 359, 411, 445, 454, 502, 544, 614, 625, 656, 681, 699, 719, 814, 818, 840, 865, 867, 885, 931, 943, 958, 962, 981, 1001, 1014, 1017, 1018, 1036, 1041, 1047, 1097, 1108, 1137, 1148, 1175, 1188, 1190, 1194, 1222, 1256, 1289, 1300, 1310, 1311, 1336, 1340, 1348, 1351, 1387, 1391, 1394, 1414, 1420, 1485, 1492, 1500, 1504, 1509, 1511, 1515, 1529, 1633, 1652, 1772, 3023, 3033, 3036, 3037, 3048, 3059, 3091, 3107, 3109, 3111, 3118, 3121, 3123, 3183, 3195, 3204, 3214, 3218
Zero-point energy: 769 kJ/mol
Entropy at 298.15 K (vibrations below 60 cm^-1 counted as 60): 516.0 J/(mol K)
Rotational constants (GHz): 0.980, 0.315, 0.293

C[C@@H]1CC[C@H](C)[C@H]1OC(=O)c1ccccc1, C14H18O2

Vibrational wavenumbers, cm⁻¹: 29, 33, 50, 79, 92, 164, 193, 208, 215, 247, 253, 272, 320, 356, 410, 415, 429, 446, 463, 541, 580, 625, 638, 693, 699, 722, 820, 823, 836, 867, 884, 911, 925, 940, 958, 981, 986, 1001, 1014, 1015, 1020, 1040, 1049, 1058, 1097, 1105, 1144, 1155, 1169, 1175, 1190, 1194, 1214, 1237, 1286, 1305, 1315, 1315, 1336, 1341, 1346, 1349, 1358, 1395, 1410, 1415, 1419, 1485, 1493, 1502, 1505, 1508, 1509, 1516, 1530, 1633, 1652, 1768, 3025, 3030, 3030, 3037, 3045, 3064, 3072, 3096, 3102, 3103, 3106, 3113, 3131, 3184, 3196, 3205, 3215, 3221
Zero-point energy: 769 kJ/mol
Entropy at 298.15 K (vibrations below 60 cm^-1 counted as 60): 510.3 J/(mol K)
Rotational constants (GHz): 1.146, 0.273, 0.245